Calculated proton affinities (isolated molecules, 298.15 K, machine-learned potential, ±0.5 kcal/mol)

**CC(=O)ONCB(O)O**

ion formed	atom	proton affinity (kcal/mol)
CC(=O)O[NH2+]CB(O)O	N	216.6
CC(=[OH+])ONCB(O)O	O	206.5
CC(=O)[OH+]NCB(O)O	O	187.0

**CC(=O)ONCBr**

ion formed	atom	proton affinity (kcal/mol)
CC(=O)O[NH2+]CBr	N	201.2

**CC(=O)ONCC(C)C**

ion formed	atom	proton affinity (kcal/mol)
CC(=O)O[NH2+]CC(C)C	N	216.2
CC(=[OH+])ONCC(C)C	O	206.6
CC(=O)[OH+]NCC(C)C	O	180.8

**CC(=O)ONCC(F)(F)F**

ion formed	atom	proton affinity (kcal/mol)
CC(=O)O[NH2+]CC(F)(F)F	N	200.6
CC(=[OH+])ONCC(F)(F)F	O	198.5

**CC(=O)ONCC(N)=O**

ion formed	atom	proton affinity (kcal/mol)
CC(=O)ONCC(N)=[OH+]	O	217.1
CC(=O)O[NH2+]CC(N)=O	N	214.0

**CC(=O)ONCC1CC1**

ion formed	atom	proton affinity (kcal/mol)
CC(=O)O[NH2+]CC1CC1	N	216.7
CC(=[OH+])ONCC1CC1	O	207.3
CC(=O)[OH+]NCC1CC1	O	181.2

**CC(=O)ONCC1CCC1**

ion formed	atom	proton affinity (kcal/mol)
CC(=O)O[NH2+]CC1CCC1	N	216.8
CC(=[OH+])ONCC1CCC1	O	207.5
CC(=O)[OH+]NCC1CCC1	O	180.3

**CC(=O)ONCC1CO1**

ion formed	atom	proton affinity (kcal/mol)
CC(=O)O[NH2+]CC1CO1	N	213.7
CC(=[OH+])ONCC1CO1	O	207.8